Tautomers (calculated, isolated molecules, 298.15 K, machine-learned potential, ±0.04 eV):

| tautomer A | tautomer B | ΔH (A to B) (eV) | ΔG (A to B) (eV) | B at equilibrium (%) |
| --- | --- | --- | --- | --- |
| CC(C=Nc1nc([Si](C)(C)C)cnc1CO)(c1cnc[nH]1)C(F)F | CC(C=Nc1nc([Si](C)(C)C)cnc1CO)(c1c[nH]cn1)C(F)F | -0.178 | -0.141 | >99 |